Calculated conformers (gas phase, atoms numbered as in the SMILES, hydrogens last, machine-learned potential, ±0.4 kJ/mol)

CNc1cnc(B(O)O)nc1/C=N\O

| conformer | shape | ΔE (kJ/mol) |
| --- | --- | --- |
| 1 | C1-N2-C3-C4 -10°; N5-C6-B7-O8 179°; C6-B7-O8-H20 -180°; C6-B7-O9-H21 0°; N10-C11-C12-N13 6°; hydrogen bond O9-H···N5 2.29 Å; hydrogen bond O14-H···N10 1.72 Å | 0.00 |
| 2 | C1-N2-C3-C4 9°; N5-C6-B7-O8 0°; C6-B7-O8-H20 -180°; C6-B7-O9-H21 0°; N10-C11-C12-N13 -136°; hydrogen bond N2-H···O14 1.94 Å; hydrogen bond O9-H···N10 2.25 Å | 3.91 |
| 3 | C1-N2-C3-C4 10°; N5-C6-B7-O8 -9°; C6-B7-O8-H20 180°; C6-B7-O9-H21 -1°; N10-C11-C12-N13 -13°; hydrogen bond O14-H···N10 1.75 Å | 12.76 |
| 4 | C1-N2-C3-C4 151°; N5-C6-B7-O8 0°; C6-B7-O8-H20 0°; C6-B7-O9-H21 -1°; N10-C11-C12-N13 126° | 13.39 |

CNc1cnc(C#N)c([C@@H](NC(C)=O)Oc2nnc(F)[nH]2)c1

| conformer | shape | ΔE (kJ/mol) |
| --- | --- | --- |
| 1 | C1-N2-C3-C4 170°; C6-C9-C10-N11 52°; C9-C10-N11-C12 -154°; C10-N11-C12-C13 169°; C9-C10-O15-C16 109°; hydrogen bond N21-H···O14 1.95 Å | 0.00 |
| 2 | C1-N2-C3-C4 169°; C6-C9-C10-N11 54°; C9-C10-N11-C12 -158°; C10-N11-C12-C13 175°; C9-C10-O15-C16 109°; hydrogen bond N21-H···O14 1.95 Å | 0.94 |
| 3 | C1-N2-C3-C4 -167°; C6-C9-C10-N11 -53°; C9-C10-N11-C12 -152°; C10-N11-C12-C13 -173°; C9-C10-O15-C16 77° | 8.61 |
| 4 | C1-N2-C3-C4 -13°; C6-C9-C10-N11 -53°; C9-C10-N11-C12 -151°; C10-N11-C12-C13 -173°; C9-C10-O15-C16 78° | 10.62 |
| 5 | C1-N2-C3-C4 -13°; C6-C9-C10-N11 180°; C9-C10-N11-C12 -84°; C10-N11-C12-C13 -162°; C9-C10-O15-C16 158°; hydrogen bond N21-H···N8 2.11 Å | 11.78 |

CNc1cnc(C(=O)OC)c2cc(Br)cc(S(N)(=O)=O)c12

| conformer | shape | ΔE (kJ/mol) |
| --- | --- | --- |
| 1 | C1-N2-C3-C4 7°; N5-C6-C7-O8 143°; C6-C7-O9-C10 177°; C15-C16-S17-N18 122°; C16-S17-N18-H32 -72°; hydrogen bond N2-H···O19 1.86 Å | 0.00 |
| 2 | C1-N2-C3-C4 -9°; N5-C6-C7-O8 145°; C6-C7-O9-C10 177°; C15-C16-S17-N18 -120°; C16-S17-N18-H32 143°; hydrogen bond N2-H···O20 1.87 Å | 6.11 |
| 3 | C1-N2-C3-C4 7°; N5-C6-C7-O8 -60°; C6-C7-O9-C10 -179°; C15-C16-S17-N18 123°; C16-S17-N18-H32 -72°; hydrogen bond N2-H···O19 1.87 Å | 8.15 |